Computed positions (Å) and forces (eV/Å, ±0.009), distorted molecules. Atoms in the order of the SMILES, hydrogens last

## Nc1ccc([C@@H]2C[C@H]2CCl)cc1

Energy above the relaxed shape: 9.462 eV

Positions:
N1 -2.474 -3.265 -1.165
C2 -1.505 -2.176 -0.765
C3 -2.062 -0.871 -0.836
C4 -1.018 0.046 -0.685
C5 0.099 -0.230 -0.282
C6 1.083 0.867 -0.067
C7 2.329 0.964 1.285
C8 0.915 1.691 1.063
C9 1.235 3.369 0.988
Cl10 -0.311 4.099 0.308
C11 0.470 -1.429 -0.231
C12 -0.274 -2.427 -0.621
H13 -3.550 -2.812 -1.115
H14 -2.268 -4.131 -0.907
H15 -3.230 -0.823 -0.782
H16 -1.474 1.039 -0.616
H17 1.572 1.464 -0.904
H18 3.105 1.073 1.100
H19 2.152 -0.061 1.977
H20 0.080 1.515 1.783
H21 1.288 3.741 1.998
H22 2.084 3.404 0.314
H23 1.752 -1.540 -0.159
H24 0.119 -3.461 -0.705

Forces:
N1 -2.736 8.496 -0.899
C2 -10.994 -1.275 -3.055
C3 0.310 -2.458 0.833
C4 -14.404 5.117 -2.214
C5 9.274 5.222 2.333
C6 2.823 1.125 -0.423
C7 -26.986 -7.925 6.068
C8 2.379 4.658 3.138
C9 -2.605 -3.928 -0.535
Cl10 1.022 -0.023 0.025
C11 10.747 -5.024 0.762
C12 4.427 -5.773 0.570
H13 4.054 -2.564 0.044
H14 0.384 -4.279 1.704
H15 2.601 0.765 -0.544
H16 0.949 0.402 -0.370
H17 -0.904 -1.335 0.605
H18 21.711 4.360 -5.885
H19 0.569 2.906 -1.948
H20 1.031 -0.119 -0.546
H21 0.592 0.147 -0.057
H22 -0.075 0.860 0.100
H23 -3.875 -0.179 0.225
H24 -0.295 0.826 0.071

Bond to hydrogen, length, relaxed length, force on H away from its neighbour:
N1–H13 1.169 1.006 -4.725
N1–H14 0.927 1.007 4.558
C3–H15 1.170 1.083 -2.590
C4–H16 1.095 1.083 -0.054
C6–H17 1.138 1.084 -1.533
C7–H18 0.805 1.080 22.867
C7–H19 1.249 1.080 -3.544
C8–H20 1.117 1.082 -1.104
C9–H21 1.078 1.087 0.026
C9–H22 1.085 1.087 -0.093
C11–H23 1.289 1.082 -3.827
C12–H24 1.109 1.082 -0.880

## COOC(=O)CC(C)C

Energy above the relaxed shape: 1.092 eV

Positions:
C1 -2.225 -1.381 2.481
O2 -1.825 -2.308 1.484
O3 -1.473 -1.537 0.319
C4 -0.147 -1.200 0.340
O5 0.590 -1.402 1.257
C6 0.206 -0.548 -0.972
C7 1.015 0.685 -0.905
C8 0.543 1.740 0.001
C9 1.661 1.100 -2.152
H10 -2.540 -2.008 3.312
H11 -3.061 -0.777 2.131
H12 -1.389 -0.755 2.786
H13 -0.703 -0.217 -1.474
H14 0.652 -1.329 -1.592
H15 2.040 0.231 -0.230
H16 0.215 1.401 0.984
H17 1.248 2.557 0.149
H18 -0.323 2.137 -0.532
H19 0.820 1.460 -2.748
H20 2.368 1.921 -2.043
H21 2.152 0.304 -2.712

Forces:
C1 -0.038 0.020 -0.016
O2 0.031 -0.009 -0.010
O3 0.024 0.019 -0.056
C4 0.135 0.227 0.182
O5 -0.020 -0.021 -0.041
C6 -1.614 -0.046 -0.909
C7 6.826 -3.238 4.637
C8 -1.518 1.195 -0.257
C9 -0.786 0.811 -1.640
H10 -0.002 -0.004 0.004
H11 0.017 -0.014 0.007
H12 0.016 0.007 0.007
H13 -0.559 -0.590 -0.105
H14 0.126 0.196 0.007
H15 -2.340 1.028 -1.540
H16 0.079 -0.207 -0.172
H17 0.083 -0.182 -0.173
H18 -0.414 0.647 0.401
H19 0.209 0.306 -0.783
H20 -0.116 -0.059 0.215
H21 -0.138 -0.084 0.245

Bond to hydrogen, length, relaxed length, force on H away from its neighbour:
C1–H10 1.088 1.088 0.006
C1–H11 1.089 1.089 -0.023
C1–H12 1.088 1.088 0.018
C6–H13 1.090 1.090 0.335
C6–H14 1.092 1.092 -0.093
C7–H15 1.309 1.090 -2.984
C8–H16 1.090 1.090 -0.114
C8–H17 1.089 1.089 -0.106
C8–H18 1.092 1.092 0.368
C9–H19 1.092 1.092 0.367
C9–H20 1.089 1.089 -0.098
C9–H21 1.090 1.090 -0.127

## CC(C)(C)CC(=O)C[N+](=O)[O-]

Energy above the relaxed shape: 1.993 eV

Positions:
C1 1.645 -0.456 1.396
C2 0.878 -0.859 0.087
C3 0.072 -2.100 0.181
C4 1.869 -0.896 -1.026
C5 -0.134 0.358 -0.269
C6 -1.288 0.678 0.698
O7 -1.364 0.017 1.736
C8 -2.151 1.826 0.414
N9 -2.030 2.284 -0.995
O10 -2.613 1.906 -1.911
O11 -1.233 3.347 -1.206
H12 2.147 0.349 1.249
H13 0.948 -0.442 2.198
H14 2.271 -1.358 1.597
H15 0.764 -2.927 0.301
H16 -0.660 -2.106 0.951
H17 -0.482 -2.327 -0.857
H18 1.402 -1.120 -1.977
H19 2.435 -0.010 -1.183
H20 2.526 -1.705 -1.006
H21 -0.611 0.250 -1.278
H22 0.459 1.289 -0.366
H23 -3.223 1.560 0.388
H24 -1.958 2.681 1.098

Forces:
C1 -3.364 -7.394 -0.391
C2 -1.272 3.382 0.499
C3 -0.447 -1.594 -2.744
C4 -1.004 -0.121 -1.468
C5 0.114 0.139 -0.521
C6 2.991 -3.034 1.393
O7 -0.999 1.454 -1.058
C8 -2.226 0.938 -0.525
N9 5.679 7.328 1.045
O10 -3.390 -3.479 -2.744
O11 -1.565 -2.980 1.959
H12 3.292 5.098 -0.651
H13 -0.454 0.535 0.743
H14 0.115 0.935 -0.011
H15 -0.063 -0.389 0.217
H16 -0.424 0.062 0.608
H17 1.115 0.617 2.150
H18 -0.651 0.331 -0.372
H19 0.405 0.892 0.221
H20 1.421 -1.403 0.895
H21 0.566 -0.275 0.582
H22 -0.219 -0.252 0.056
H23 0.442 -0.171 0.823
H24 -0.059 -0.619 -0.705

Bond to hydrogen, length, relaxed length, force on H away from its neighbour:
C1–H12 0.960 1.091 6.096
C1–H13 1.063 1.088 0.866
C1–H14 1.116 1.090 -0.693
C3–H15 1.085 1.090 0.280
C3–H16 1.062 1.087 0.732
C3–H17 1.198 1.091 -2.495
C4–H18 1.083 1.091 0.539
C4–H19 1.063 1.091 0.926
C4–H20 1.042 1.091 2.002
C5–H21 1.121 1.096 -0.738
C5–H22 1.108 1.097 -0.334
C8–H23 1.105 1.085 -0.407
C8–H24 1.112 1.086 -0.920

## Nc1ccc([C@@H]2O[C@@H]2[C@@H]2CO2)cc1

Energy above the relaxed shape: 4.532 eV

Positions:
N1 -1.660 -3.689 0.446
C2 -0.928 -2.454 0.524
C3 0.420 -2.398 0.501
C4 1.144 -1.143 0.530
C5 0.253 -0.002 0.911
C6 1.029 1.137 1.107
O7 0.395 2.519 1.222
C8 0.967 2.240 -0.082
C9 0.053 2.220 -1.288
C10 0.566 2.353 -2.513
O11 -0.278 3.544 -1.928
C12 -1.043 -0.200 1.015
C13 -1.642 -1.396 1.031
H14 -0.927 -4.590 0.712
H15 -2.412 -3.861 0.915
H16 1.108 -3.168 0.247
H17 2.264 -1.232 0.408
H18 1.991 1.227 1.452
H19 1.653 2.968 -0.111
H20 -0.891 1.632 -1.096
H21 0.090 1.776 -3.317
H22 1.631 2.535 -2.749
H23 -1.569 0.722 1.375
H24 -2.601 -1.502 1.157

Forces:
N1 9.960 -2.608 -3.361
C2 -2.886 -2.772 2.473
C3 3.959 2.574 -1.636
C4 -3.159 -1.215 1.317
C5 5.864 -4.031 -1.583
C6 -1.406 7.161 -3.569
O7 -0.426 -2.580 -0.072
C8 -3.237 -1.600 2.134
C9 -3.033 -0.463 6.181
C10 0.995 1.165 -5.323
O11 2.054 -2.980 -0.333
C12 -2.697 3.904 2.457
C13 3.525 -0.367 -2.516
H14 -2.795 3.376 -1.224
H15 -5.627 -0.309 3.714
H16 -0.285 -1.290 -0.115
H17 -1.533 0.836 0.326
H18 1.882 -0.772 1.346
H19 3.474 1.898 -0.990
H20 1.163 0.493 -0.438
H21 -0.030 0.671 0.133
H22 -0.738 0.281 0.632
H23 0.079 -0.976 -0.446
H24 -5.100 -0.395 0.893

Bond to hydrogen, length, relaxed length, force on H away from its neighbour:
N1–H14 1.192 1.006 -4.545
N1–H15 0.903 1.006 6.675
C3–H16 1.063 1.083 0.777
C4–H17 1.130 1.083 -1.620
C6–H18 1.026 1.086 2.150
C8–H19 1.001 1.086 3.791
C9–H20 1.129 1.082 -1.304
C10–H21 1.098 1.083 -0.437
C10–H22 1.106 1.083 -0.799
C12–H23 1.121 1.082 -0.983
C13–H24 0.973 1.082 5.185

## CC(=O)OC(=S)CCCO

Energy above the relaxed shape: 0.293 eV

Positions:
C1 2.016 -2.711 -0.307
C2 1.207 -1.507 0.054
O3 0.273 -1.483 0.811
O4 1.651 -0.486 -0.514
C5 1.021 0.806 -0.308
S6 1.783 1.953 0.520
C7 -0.318 0.892 -0.978
C8 -1.328 1.799 -0.286
C9 -1.749 1.276 1.081
O10 -2.295 -0.029 1.011
H11 2.154 -2.762 -1.384
H12 1.518 -3.599 0.062
H13 2.999 -2.619 0.152
H14 -0.123 1.251 -1.993
H15 -0.729 -0.111 -1.077
H16 -2.211 1.864 -0.922
H17 -0.917 2.803 -0.178
H18 -0.904 1.301 1.773
H19 -2.526 1.924 1.486
H20 -1.561 -0.649 1.048

Forces:
C1 -0.102 -0.371 0.072
C2 -1.098 -3.184 1.622
O3 -0.883 -0.363 0.763
O4 1.862 5.194 -2.431
C5 -0.066 -0.705 0.340
S6 0.048 -0.420 -0.255
C7 0.137 -0.064 -0.162
C8 0.028 0.000 0.040
C9 -0.041 -0.047 0.003
O10 0.004 0.065 -0.010
H11 -0.010 -0.012 0.026
H12 0.044 -0.055 -0.012
H13 0.020 -0.010 0.014
H14 -0.024 0.019 -0.014
H15 -0.002 -0.010 0.014
H16 0.016 -0.013 -0.010
H17 -0.002 0.020 -0.007
H18 0.011 -0.002 0.007
H19 0.010 -0.001 -0.001
H20 0.049 -0.043 0.002

Bond to hydrogen, length, relaxed length, force on H away from its neighbour:
C1–H11 1.087 1.087 -0.026
C1–H12 1.083 1.083 0.021
C1–H13 1.089 1.089 0.023
C7–H14 1.094 1.094 0.015
C7–H15 1.088 1.088 0.009
C8–H16 1.090 1.090 -0.008
C8–H17 1.090 1.090 0.017
C9–H18 1.092 1.092 0.013
C9–H19 1.090 1.090 -0.008
O10–H20 0.962 0.962 0.065

## CC(C)CC(O)(O)CCO

Energy above the relaxed shape: 0.362 eV

Positions:
C1 -2.098 0.175 -2.242
C2 -0.829 -0.123 -1.451
C3 0.352 -0.255 -2.408
C4 -0.591 0.962 -0.392
C5 -0.071 0.472 0.954
O6 0.168 1.584 1.804
O7 -1.083 -0.338 1.493
C8 1.262 -0.266 0.867
C9 1.855 -0.614 2.215
O10 0.969 -1.529 2.873
H11 -2.969 0.200 -1.587
H12 -2.020 1.145 -2.738
H13 -2.248 -0.489 -2.918
H14 -0.975 -1.071 -0.930
H15 1.286 -0.462 -1.887
H16 0.183 -1.058 -3.125
H17 0.484 0.671 -2.970
H18 -1.537 1.465 -0.169
H19 0.096 1.723 -0.768
H20 -0.689 1.983 1.973
H21 -0.681 -0.857 2.203
H22 1.975 0.368 0.339
H23 1.121 -1.176 0.285
H24 2.831 -1.083 2.076
H25 1.973 0.289 2.813
H26 1.253 -1.630 3.783

Forces:
C1 0.914 4.186 4.201
C2 0.001 0.126 0.064
C3 -0.015 -0.004 -0.011
C4 -0.020 -0.030 0.047
C5 0.008 0.018 -0.032
O6 0.009 -0.003 0.008
O7 0.008 -0.017 0.013
C8 0.003 -0.018 -0.026
C9 0.011 -0.008 0.026
O10 -0.001 -0.014 0.007
H11 0.026 0.078 0.063
H12 0.011 0.058 0.092
H13 -0.964 -4.392 -4.440
H14 -0.007 -0.022 0.011
H15 0.004 -0.009 0.002
H16 0.005 -0.006 -0.004
H17 0.001 0.008 -0.002
H18 0.020 -0.013 -0.007
H19 0.012 0.012 -0.006
H20 -0.009 0.007 0.001
H21 -0.013 0.004 -0.005
H22 0.005 0.004 -0.005
H23 -0.004 0.019 0.017
H24 -0.009 0.006 0.000
H25 0.002 0.004 -0.010
H26 0.000 0.005 -0.006

Bond to hydrogen, length, relaxed length, force on H away from its neighbour:
C1–H11 1.090 1.090 0.019
C1–H12 1.092 1.092 0.011
C1–H13 0.959 1.090 6.319
C2–H14 1.092 1.092 0.025
C3–H15 1.089 1.089 0.006
C3–H16 1.090 1.090 0.006
C3–H17 1.091 1.091 0.008
C4–H18 1.094 1.094 -0.025
C4–H19 1.092 1.092 0.018
O6–H20 0.960 0.960 0.011
O7–H21 0.967 0.967 -0.011
C8–H22 1.090 1.090 0.008
C8–H23 1.089 1.089 -0.024
C9–H24 1.092 1.092 -0.011
C9–H25 1.089 1.089 -0.002
O10–H26 0.959 0.959 -0.006

## O=S(=O)(O)CCF

Energy above the relaxed shape: 0.522 eV

Positions:
O1 -0.179 -2.534 -0.893
S2 0.387 -1.282 -0.160
O3 0.890 -1.354 1.171
O4 1.512 -0.710 -1.108
C5 -0.833 0.007 -0.203
C6 -0.408 1.219 0.590
F7 0.768 1.743 0.054
H8 1.939 0.039 -0.668
H9 -1.727 -0.429 0.242
H10 -1.029 0.237 -1.248
H11 -1.167 1.996 0.535
H12 -0.205 0.955 1.624

Forces:
O1 2.243 5.052 2.880
S2 -1.966 -4.598 -2.770
O3 -0.036 -0.135 0.040
O4 -0.126 -0.234 -0.126
C5 -0.189 -0.056 -0.105
C6 0.075 -0.044 0.025
F7 0.005 -0.002 0.001
H8 -0.010 0.048 0.059
H9 0.001 -0.010 -0.014
H10 0.015 -0.022 0.005
H11 -0.015 -0.015 -0.008
H12 0.003 0.018 0.010

Bond to hydrogen, length, relaxed length, force on H away from its neighbour:
O4–H8 0.968 0.968 0.060
C5–H9 1.090 1.090 -0.003
C5–H10 1.088 1.088 -0.012
C6–H11 1.088 1.088 0.000
C6–H12 1.086 1.086 0.006

## CP(C)[C@@H]1C(=O)OC[C@@H]1[Si](C)(C)C

Energy above the relaxed shape: 4.728 eV

Positions:
C1 -0.523 2.817 2.091
P2 -0.665 1.529 0.808
C3 -0.685 2.603 -0.568
C4 0.863 0.587 0.904
C5 1.947 1.606 0.419
O6 2.450 2.592 0.888
O7 2.340 1.248 -0.847
C8 1.673 -0.056 -1.290
C9 1.061 -0.525 0.057
Si10 -0.556 -1.762 -0.242
C11 -1.205 -2.262 1.378
C12 0.438 -3.229 -1.130
C13 -1.718 -1.042 -1.366
H14 -1.491 3.470 1.980
H15 0.476 3.340 1.806
H16 -0.416 2.379 3.104
H17 -1.467 3.252 -0.706
H18 0.215 3.146 -0.676
H19 -0.662 1.897 -1.678
H20 0.930 0.509 2.009
H21 0.989 0.351 -1.898
H22 2.366 -0.421 -1.712
H23 1.856 -1.194 0.423
H24 -0.584 -2.618 2.083
H25 -1.767 -1.383 1.727
H26 -1.805 -3.038 1.042
H27 1.088 -3.624 -0.531
H28 0.946 -3.078 -2.049
H29 -0.359 -4.024 -1.290
H30 -2.309 -1.918 -1.676
H31 -1.252 -0.789 -2.443
H32 -2.283 -0.232 -0.955

Forces:
C1 0.730 1.088 -0.441
P2 -3.508 -1.123 1.480
C3 2.221 -3.215 -5.050
C4 2.028 4.774 1.573
C5 1.180 -0.707 -1.137
O6 -0.686 -0.048 0.751
O7 -0.546 -0.603 0.533
C8 -6.972 7.423 9.029
C9 -0.496 -5.211 -2.781
Si10 5.880 0.201 -0.211
C11 -1.526 2.626 -1.913
C12 -6.169 1.570 -1.931
C13 0.001 -0.317 -3.874
H14 2.099 -1.066 0.398
H15 -1.862 -0.176 0.847
H16 -0.285 0.396 -0.547
H17 -2.164 1.250 0.181
H18 1.123 0.873 -0.016
H19 -0.256 1.869 3.196
H20 0.278 -0.548 -0.654
H21 -2.705 0.678 -2.604
H22 8.828 -6.257 -5.311
H23 -0.386 0.046 0.518
H24 2.357 -1.016 2.259
H25 -0.121 -0.590 0.114
H26 -1.914 -1.592 0.035
H27 3.763 -2.226 3.874
H28 0.057 0.622 -0.986
H29 0.939 0.636 -0.113
H30 -0.637 0.406 0.273
H31 -0.709 -0.109 2.579
H32 -0.543 0.346 -0.073

Bond to hydrogen, length, relaxed length, force on H away from its neighbour:
C1–H14 1.173 1.091 -2.363
C1–H15 1.163 1.089 -1.886
C1–H16 1.109 1.089 -0.684
C3–H17 1.026 1.091 2.417
C3–H18 1.057 1.090 1.407
C3–H19 1.316 1.089 -3.704
C4–H20 1.110 1.090 -0.596
C8–H21 1.002 1.092 3.704
C8–H22 0.890 1.087 11.962
C9–H23 1.102 1.098 -0.134
C11–H24 1.005 1.092 3.402
C11–H25 1.100 1.090 -0.373
C11–H26 1.037 1.092 2.288
C12–H27 0.968 1.091 5.831
C12–H28 1.061 1.091 0.970
C12–H29 1.137 1.091 -1.087
C13–H30 1.101 1.091 -0.058
C13–H31 1.200 1.091 -2.612
C13–H32 1.070 1.090 0.521